Conformers of CC#C[C@@H]1C[C@H]1CO (calculated, gas phase, atoms numbered as in the SMILES, hydrogens last, from a machine-learned potential, ±0.1 kcal/mol)

| conformer | shape | ΔE (kcal/mol) |
| --- | --- | --- |
| 1 | C5-C6-C7-O8 154°; C6-C7-O8-H18 -50° | 0.00 |
| 2 | C5-C6-C7-O8 -84°; C6-C7-O8-H18 51° | 0.24 |
| 3 | C5-C6-C7-O8 35°; C6-C7-O8-H18 180° | 0.97 |
| 4 | C5-C6-C7-O8 146°; C6-C7-O8-H18 55° | 0.98 |
| 5 | C5-C6-C7-O8 33°; C6-C7-O8-H18 -77° | 1.11 |

18
CC#C[C@@H]1C[C@H]1CO conformer 1, 0.00 kcal/mol
C -0.0446 3.5645 1.0724
C 0.0476 2.2541 0.4357
C 0.1279 1.1727 -0.0948
C 0.2101 -0.1227 -0.7162
C -1.0427 -0.7725 -1.2598
C -0.3996 -1.3274 -0.0290
C 0.3384 -2.6282 -0.1085
O 1.3516 -2.7391 0.8770
H 0.0838 3.4835 2.1502
H 0.7255 4.2312 0.6887
H -1.0134 4.0212 0.8786
H 1.1153 -0.3118 -1.2793
H -0.9432 -1.3329 -2.1779
H -1.9640 -0.2238 -1.1468
H -0.8903 -1.1237 0.9126
H -0.3370 -3.4640 0.0672
H 0.7578 -2.7448 -1.1147
H 1.8767 -1.9363 0.8447

18
CC#C[C@@H]1C[C@H]1CO conformer 2, 0.24 kcal/mol
C -3.2288 -1.0782 1.8002
C -2.0373 -0.4434 1.2450
C -1.0504 0.0828 0.7909
C 0.1263 0.6995 0.2371
C 0.2006 0.9602 -1.2509
C 1.0507 -0.1127 -0.6358
C 2.5275 0.1139 -0.5242
O 3.2142 -0.2102 -1.7225
H -3.0616 -2.1411 1.9633
H -3.4932 -0.6268 2.7547
H -4.0767 -0.9661 1.1269
H 0.6022 1.4378 0.8682
H 0.6874 1.8752 -1.5590
H -0.6527 0.6642 -1.8400
H 0.7458 -1.1336 -0.8181
H 2.7141 1.1558 -0.2391
H 2.9590 -0.5244 0.2446
H 2.7728 0.2472 -2.4412

18
CC#C[C@@H]1C[C@H]1CO conformer 3, 0.97 kcal/mol
C -3.6024 -0.1579 1.3487
C -2.2897 0.0961 0.7618
C -1.2077 0.3135 0.2721
C 0.0836 0.5505 -0.3181
C 0.4842 -0.2075 -1.5680
C 1.1299 -0.5348 -0.2601
C 2.5658 -0.1794 -0.0024
O 2.8604 1.0455 -0.6595
H -3.5288 -0.8522 2.1838
H -4.0436 0.7667 1.7163
H -4.2800 -0.5848 0.6113
H 0.4594 1.5612 -0.2542
H 1.0718 0.3405 -2.2876
H -0.2343 -0.9063 -1.9664
H 0.8140 -1.4523 0.2169
H 2.7313 -0.0848 1.0747
H 3.2099 -0.9793 -0.3801
H 3.7763 1.2654 -0.4894

18
CC#C[C@@H]1C[C@H]1CO conformer 4, 0.98 kcal/mol
C -3.1504 -1.6263 -1.1976
C -2.0455 -0.7673 -0.7817
C -1.1393 -0.0490 -0.4346
C -0.0458 0.7965 -0.0330
C 1.1106 1.0065 -0.9848
C 1.3019 0.1827 0.2524
C 2.1188 0.7428 1.3776
O 1.6588 0.3460 2.6605
H -2.9649 -2.6614 -0.9162
H -4.0788 -1.3098 -0.7258
H -3.2885 -1.5868 -2.2765
H -0.3123 1.6377 0.5920
H 1.5586 1.9892 -1.0059
H 1.0599 0.4981 -1.9344
H 1.3625 -0.8890 0.1095
H 3.1706 0.4712 1.2450
H 2.0559 1.8308 1.3686
H 1.6278 -0.6120 2.6849